## Calculated geometry (isolated molecules, Å, at the energy minimum)

41
C14H19FN2O4S
C 0.4761 -1.4622 1.5686
H 2.1086 4.1512 0.4862
C 2.6056 3.2166 0.3084
C 3.6499 2.9498 -0.5071
H -1.8144 1.8616 2.1014
H 1.0852 -2.2614 -1.4721
H 0.2159 -2.9513 -2.8343
N 3.1181 1.0135 0.4369
H -2.9483 -0.7683 1.5595
H 4.2492 3.5492 -1.1686
H -1.3012 0.3067 2.7268
C -1.2053 -1.1052 -0.2907
O -2.2625 -0.1556 -0.2821
C -0.2689 0.8764 0.9404
C 0.0583 -0.5375 0.4263
H -2.6391 -2.8306 -1.8414
C -2.6598 0.1502 1.0416
C -1.5263 0.8523 1.8126
H 2.0742 -2.5291 2.4861
H -3.5291 0.7958 0.9489
O 3.9713 1.6475 -0.4498
N -1.0422 2.9855 -0.0677
H -0.1848 -3.4616 -1.1942
H -0.9836 3.6643 -0.8054
H -0.5839 -0.6184 -2.2695
H 2.0338 -2.6059 0.7084
C -0.3737 1.8194 -0.2710
O -0.3370 -1.8071 2.4030
O 0.1427 1.5492 -1.3364
C 2.3057 1.9474 0.8756
F -2.0070 -2.3475 -3.6857
C 0.1092 -2.6071 -1.8088
H 0.8762 -0.4358 -0.2840
H -1.5461 -1.9862 0.2691
H -1.2429 3.3094 0.8588
S 1.0495 1.5537 2.0378
H -2.9768 -1.1682 -2.3810
H 2.5884 -1.1343 1.4780
C 1.8888 -1.9623 1.5790
C -0.9376 -1.5017 -1.7351
C -2.2363 -1.9621 -2.3683
SMILES: CC(=O)[C@H]1[C@H]([C@@H](C)CF)OCC[C@]1(Sc1ccon1)C(N)=O